Bond lengths and angles (calculated, gas phase, atoms numbered as in the SMILES, hydrogens last):

**COC(=O)[C@@H]1C[C@@H](CN)OC1=O**

bond     length (Å)
C1-O2    1.434
O2-C3    1.333
C3=O4    1.206
C3-C5    1.513
C5-C6    1.521
C6-C7    1.527
C7-C8    1.513
C8-N9    1.457
C7-O10   1.448
O10-C11  1.348
C11=O12  1.194
C11-C5   1.532

angle        value (degrees)
C1-O2-C3     114.5
O2-C3-O4     124.4
O2-C3-C5     111.4
O4-C3-C5     124.1
C3-C5-C6     112.5
C3-C5-C11    107.6
C6-C5-C11    103.1
C5-C6-C7     103.4
C6-C7-C8     115.2
C6-C7-O10    105.2
C8-C7-O10    107.5
C7-C8-N9     110.3
C7-O10-C11   111.6
O10-C11-O12  123.1

**COC(=O)[C@@H]1C[C@H](CN)OC1=O**

bond     length (Å)
C1-O2    1.435
O2-C3    1.333
C3=O4    1.204
C3-C5    1.508
C5-C6    1.518
C6-C7    1.524
C7-C8    1.506
C8-N9    1.456
C7-O10   1.448
O10-C11  1.349
C11=O12  1.194
C11-C5   1.530

angle        value (degrees)
C1-O2-C3     114.2
O2-C3-O4     124.5
O2-C3-C5     111.4
O4-C3-C5     124.1
C3-C5-C6     114.8
C3-C5-C11    109.7
C6-C5-C11    102.7
C5-C6-C7     102.6
C6-C7-C8     114.9
C6-C7-O10    104.9
C8-C7-O10    107.9
C7-C8-N9     109.9
C7-O10-C11   111.3
O10-C11-O12  123.3

**COC(=O)[C@@H]1C[C@@H](O)C(=O)O1**

bond    length (Å)
C1-O2   1.436
O2-C3   1.336
C3=O4   1.201
C3-C5   1.518
C5-C6   1.536
C6-C7   1.517
C7-O8   1.401
C7-C9   1.520
C9=O10  1.194
C9-O11  1.353
O11-C5  1.429

angle       value (degrees)
C1-O2-C3    114.5
O2-C3-O4    125.0
O2-C3-C5    110.5
O4-C3-C5    124.4
C3-C5-C6    110.3
C3-C5-O11   109.3
C6-C5-O11   105.6
C5-C6-C7    101.2
C6-C7-O8    113.1
C6-C7-C9    102.1
O8-C7-C9    111.4
C7-C9-O10   126.3
C7-C9-O11   109.9
O10-C9-O11  123.7